Reaction thermochemistry, calculated (isolated molecules, 298.15 K, ±0.02 to 0.05 eV)

{"reaction": "c1ccc(CC2CCN(c3ccccc3)C2)cc1 + ClCl → ClC1CN(c2ccccc2)CC1Cc1ccccc1 + Cl", "type": "chlorination of a saturated carbon", "delta_h_ev": -1.336, "gibbs_energy_of_reaction_ev": -1.306}
{"reaction": "c1ccc(CC2CCN(c3ccccc3)C2)cc1 + ClCl → Clc1cccc(CC2CCN(c3ccccc3)C2)c1 + Cl", "type": "chlorination of the aromatic ring", "delta_h_ev": -1.286, "gibbs_energy_of_reaction_ev": -1.248}
{"reaction": "O=C(NC1CCOC1)NC(Cc1c[nH]nn1)C1CCCCO1 + C → CCc1c[nH]nn1 + O=C(NCC1CCCCO1)NC1CCOC1", "type": "exchange of groups with methane", "delta_h_ev": 0.477, "gibbs_energy_of_reaction_ev": 0.325}
{"reaction": "O=C(NC1CCOC1)NC(Cc1c[nH]nn1)C1CCCCO1 + O → NC(Cc1c[nH]nn1)C1CCCCO1 + O=C(O)NC1CCOC1", "type": "hydrolysis of the C(=O)-N bond", "delta_h_ev": 0.203, "gibbs_energy_of_reaction_ev": 0.085}
{"reaction": "FC(F)(F)OC1NC1Oc1ccccc1 + ClCl → FC(F)(F)OC1NC1(Cl)Oc1ccccc1 + Cl", "type": "chlorination of a saturated carbon", "delta_h_ev": -1.170, "gibbs_energy_of_reaction_ev": -1.128}
{"reaction": "FC(F)(F)OC1NC1Oc1ccccc1 + ClCl → FC(F)(F)OC1(Cl)NC1Oc1ccccc1 + Cl", "type": "chlorination of a saturated carbon", "delta_h_ev": -1.068, "gibbs_energy_of_reaction_ev": -1.026}
{"reaction": "O=C(O)CO[SiH2]B(O)O → CO[SiH2]B(O)O + O=C=O", "type": "loss of carbon dioxide", "delta_h_ev": -0.174, "gibbs_energy_of_reaction_ev": -0.694}
{"reaction": "O=C(O)CO[SiH2]B(O)O + C → CC(=O)O + CO[SiH2]B(O)O", "type": "exchange of groups with methane", "delta_h_ev": 0.220, "gibbs_energy_of_reaction_ev": 0.047}
{"reaction": "CS(=O)(=O)N1CCOC(Cl)C1 + ClCl → CS(=O)(=O)N1CC(Cl)OCC1Cl + Cl", "type": "chlorination of a saturated carbon", "delta_h_ev": -1.316, "gibbs_energy_of_reaction_ev": -1.282}
{"reaction": "CS(=O)(=O)N1CCOC(Cl)C1 + ClCl → O=S(=O)(CCl)N1CCOC(Cl)C1 + Cl", "type": "chlorination of a saturated carbon", "delta_h_ev": -0.941, "gibbs_energy_of_reaction_ev": -0.914}
{"reaction": "CC(=Cc1ccc(C#N)cc1)OC(F)(F)F + ClCl → CC(=Cc1ccc(C#N)cc1Cl)OC(F)(F)F + Cl", "type": "chlorination of the aromatic ring", "delta_h_ev": -1.207, "gibbs_energy_of_reaction_ev": -1.172}
{"reaction": "CC(=Cc1ccc(C#N)cc1)OC(F)(F)F + O[N+](=O)[O-] → CC(=Cc1ccc(C#N)c([N+](=O)[O-])c1)OC(F)(F)F + O", "type": "nitration of the aromatic ring with nitric acid", "delta_h_ev": -1.025, "gibbs_energy_of_reaction_ev": -0.949}
{"reaction": "COC(=O)C1CCCC1O → COC(=O)C1CCCC1=O + [H][H]", "type": "loss of hydrogen from the alcohol", "delta_h_ev": 0.660, "gibbs_energy_of_reaction_ev": 0.267}
{"reaction": "COC(=O)C1CCCC1O → COC(=O)C1=CCCC1 + O", "type": "loss of water", "delta_h_ev": 0.371, "gibbs_energy_of_reaction_ev": -0.137}
{"reaction": "CC(=O)OC(O)C=CC(=O)CO + Br → CC(=O)OC(O)C(Br)CC(=O)CO", "type": "addition of hydrogen bromide to the C=C bond", "delta_h_ev": -0.674, "gibbs_energy_of_reaction_ev": -0.181}
{"reaction": "CC(=O)OC(O)C=CC(=O)CO + ClCl → O=C(C=CC(O)OC(=O)CCl)CO + Cl", "type": "chlorination of a saturated carbon", "delta_h_ev": -0.996, "gibbs_energy_of_reaction_ev": -0.951}
{"reaction": "CC(=O)CS(=O)(=O)NCC#N + C → C#N + CCNS(=O)(=O)CC(C)=O", "type": "exchange of groups with methane", "delta_h_ev": 0.204, "gibbs_energy_of_reaction_ev": 0.165}
{"reaction": "CC(=O)CS(=O)(=O)NCC#N + O → CC(O)(O)CS(=O)(=O)NCC#N", "type": "hydration of the carbonyl group", "delta_h_ev": -0.314, "gibbs_energy_of_reaction_ev": 0.212}
{"reaction": "C=CCC(C=C)=NO + Cl → C=CC(CCCCl)=NO", "type": "addition of hydrogen chloride to the C=C bond", "delta_h_ev": -0.633, "gibbs_energy_of_reaction_ev": -0.163}
{"reaction": "C=CCC(C=C)=NO + Br → C=CCC(=NO)C(C)Br", "type": "addition of hydrogen bromide to the C=C bond", "delta_h_ev": -0.712, "gibbs_energy_of_reaction_ev": -0.241}
{"reaction": "N#CCNC(=O)Cc1ccccc1 + O → NC(=O)CNC(=O)Cc1ccccc1", "type": "addition of water to the C≡N bond", "delta_h_ev": -0.995, "gibbs_energy_of_reaction_ev": -0.471}
{"reaction": "N#CCNC(=O)Cc1ccccc1 + ClCl → N#CCNC(=O)C(Cl)c1ccccc1 + Cl", "type": "chlorination of a saturated carbon", "delta_h_ev": -1.129, "gibbs_energy_of_reaction_ev": -1.091}
{"reaction": "CN(C=CCO)CC=O + OO → CN(C=CCO)CC(=O)O + O", "type": "oxidation of the C(=O)-H group with hydrogen peroxide", "delta_h_ev": -3.861, "gibbs_energy_of_reaction_ev": -3.799}
{"reaction": "CN(C=CCO)CC=O + Br → CN(CC=O)CC(Br)CO", "type": "addition of hydrogen bromide to the C=C bond", "delta_h_ev": -0.645, "gibbs_energy_of_reaction_ev": -0.127}